Calculated bond strengths (isolated molecules, 298.15 K, some bonds left out, from a machine-learned potential, ±0.5 kcal/mol)

CN=C(CN(C)C)OC

bond: radicals formed; bond dissociation enthalpy (kcal/mol)
C-N: [CH3] + COC(=[N])CN(C)C; 78.4
C-C: CN=[C]OC + [CH2]N(C)C; 84.2
C-N: [CH2]C(=NC)OC + C[N]C; 71.6
C-N: C[N]CC(=NC)OC + [CH3]; 79.4
C-O: CN=[C]CN(C)C + C[O]; 94.3
C-O: CN=C([O])CN(C)C + [CH3]; 71.5
C-H: [CH2]N=C(CN(C)C)OC + [H]; 89.2
C-H: CN=C([CH]N(C)C)OC + [H]; 84.6
C-H: [CH2]N(C)CC(=NC)OC + [H]; 92.7
C-H: [CH2]OC(CN(C)C)=NC + [H]; 98.7

C=CCOC1CCCN1

C-C: [CH]=C + [CH2]OC1CCCN1; 95.4
C-O: [CH2]C=C + [O]C1CCCN1; 69.1
C-O: C=CC[O] + [CH]1CCCN1; 84.1
C-H: [CH]=CCOC1CCCN1 + [H]; 111.3
C-H: C=[C]COC1CCCN1 + [H]; 109.0
C-H: C=C[CH]OC1CCCN1 + [H]; 79.5
C-H: C=CCO[C]1CCCN1 + [H]; 93.9
C-H: C=CCOC1[CH]CCN1 + [H]; 98.4
C-H: C=CCOC1C[CH]CN1 + [H]; 97.6
C-H: C=CCOC1CC[CH]N1 + [H]; 91.4
N-H: C=CCOC1CCC[N]1 + [H]; 95.0

NC(=O)CC#CCF

C-N: [NH2] + O=[C]CC#CCF; 101.6
C-C: N[C]=O + [CH2]C#CCF; 76.7
C-C: [CH2]C(N)=O + [C]#CCF; 122.9
C-C: [C]#CCC(N)=O + [CH2]F; 123.6
C-F: [CH2]C#CCC(N)=O + [F]; 98.0
N-H: [NH]C(=O)CC#CCF + [H]; 114.7
C-H: NC(=O)[CH]C#CCF + [H]; 86.6
C-H: NC(=O)CC#C[CH]F + [H]; 89.2

CN(CN)C(=O)CC#N

C-N: [CH3] + N#CCC(=O)[N]CN; 90.4
C-N: C[N]C(=O)CC#N + [CH2]N; 87.0
C-N: [CH2]N(C)C(=O)CC#N + [NH2]; 82.3
C-N: C[N]CN + N#CC[C]=O; 93.8
C-C: CN([C]=O)CN + [CH2]C#N; 77.2
C-C: [CH2]C(=O)N(C)CN + [C]#N; 115.9
C-H: [CH2]N(CN)C(=O)CC#N + [H]; 92.9
C-H: CN([CH]N)C(=O)CC#N + [H]; 91.0
N-H: CN(C[NH])C(=O)CC#N + [H]; 102.3
C-H: CN(CN)C(=O)[CH]C#N + [H]; 92.3

CC(=N)OCC(=O)O

C-C: [CH3] + N=[C]OCC(=O)O; 97.3
C-O: C[C]=N + [O]CC(=O)O; 99.5
C-O: CC(=N)[O] + [CH2]C(=O)O; 74.0
C-C: [CH2]OC(C)=N + O=[C]O; 90.0
C-O: CC(=N)OC[C]=O + [OH]; 108.9
C-H: [CH2]C(=N)OCC(=O)O + [H]; 97.2
N-H: CC(=[N])OCC(=O)O + [H]; 99.6
C-H: CC(=N)O[CH]C(=O)O + [H]; 92.0
O-H: CC(=N)OCC([O])=O + [H]; 110.6

NC1CCC1CC=NO

C-N: [NH2] + ON=CCC1[CH]CC1; 89.7
C-C: NC1[CH]CC1 + [CH2]C=NO; 77.5
C-C: [CH2]C1CCC1N + [CH]=NO; 96.0
N-O: [N]=CCC1CCC1N + [OH]; 61.0
N-H: [NH]C1CCC1CC=NO + [H]; 99.7
C-H: N[C]1CCC1CC=NO + [H]; 92.1
C-H: NC1[CH]CC1CC=NO + [H]; 101.0
C-H: NC1C[CH]C1CC=NO + [H]; 101.5
C-H: NC1CC[C]1CC=NO + [H]; 99.5
C-H: NC1CCC1[CH]C=NO + [H]; 85.6
C-H: NC1CCC1C[C]=NO + [H]; 103.7
O-H: NC1CCC1CC=N[O] + [H]; 84.0

OC1CCN=N1

C-O: [OH] + [CH]1CCN=N1; 83.5
C-H: O[C]1CCN=N1 + [H]; 76.5
C-H: OC1[CH]CN=N1 + [H]; 100.1
C-H: OC1C[CH]N=N1 + [H]; 86.5

CSCC(C)CN(C)C

C-S: [CH3] + CC(C[S])CN(C)C; 69.9
C-S: C[S] + [CH2]C(C)CN(C)C; 73.4
C-C: [CH2]SC + C[CH]CN(C)C; 80.6
C-C: CSC[CH]CN(C)C + [CH3]; 87.0
C-C: C[CH]CSC + [CH2]N(C)C; 78.8
C-N: [CH2]C(C)CSC + C[N]C; 79.9
C-N: C[N]CC(C)CSC + [CH3]; 77.6
C-H: [CH2]SCC(C)CN(C)C + [H]; 92.8
C-H: CS[CH]C(C)CN(C)C + [H]; 93.0
C-H: CSC[C](C)CN(C)C + [H]; 94.8
C-H: [CH2]C(CSC)CN(C)C + [H]; 101.9
C-H: CSCC(C)[CH]N(C)C + [H]; 92.0
C-H: [CH2]N(C)CC(C)CSC + [H]; 92.5